Calculated bond strengths of FC(F)(F)c1cc2cccc(C3CC3)c2[nH]1 (gas phase, 298.15 K, ±0.6 kcal/mol)

bond	radicals formed	bond dissociation enthalpy (kcal/mol)
N-H	FC(F)(F)C1=Cc2cccc(C3CC3)c2[N]1 + hydrogen atom, [H]	91.1
C-H	FC(F)(F)c1cc2cccc([C]3CC3)c2[nH]1 + hydrogen atom, [H]	95.4
C-H	FC(F)(F)c1cc2cccc(C3[CH]C3)c2[nH]1 + hydrogen atom, [H]	108.5
C-H	FC(F)(F)c1cc2cc[c]c(C3CC3)c2[nH]1 + hydrogen atom, [H]	112.6
C-H	FC(F)(F)c1cc2c[c]cc(C3CC3)c2[nH]1 + hydrogen atom, [H]	113.1
C-H	FC(F)(F)c1cc2[c]ccc(C3CC3)c2[nH]1 + hydrogen atom, [H]	113.6
C-C	FC(F)(F)c1cc2ccc[c]c2[nH]1 + [CH]1CC1	113.9
C-C	F[C](F)F + [c]1cc2cccc(C3CC3)c2[nH]1	115.6
C-F	fluorine atom, [F] + F[C](F)c1cc2cccc(C3CC3)c2[nH]1	117.8
C-H	FC(F)(F)c1[c]c2cccc(C3CC3)c2[nH]1 + hydrogen atom, [H]	120.6